# Calculated heats of reaction (isolated molecules, 298.15 K, ±0.9 kcal/mol)

reaction,type,heat of reaction (kcal/mol)
[SiH3]C=Cc1cccc(-c2cccs2)c1 + nitric acid (O[N+](=O)[O-]) → O=[N+]([O-])c1ccc(-c2cccs2)cc1C=C[SiH3] + water (O),nitration of the aromatic ring with nitric acid,-26.7
[SiH3]C=Cc1cccc(-c2cccs2)c1 + nitric acid (O[N+](=O)[O-]) → O=[N+]([O-])c1csc(-c2cccc(C=C[SiH3])c2)c1 + water (O),nitration of the aromatic ring with nitric acid,-29.0